Conformers, calculated (gas phase, atoms numbered as in the SMILES, hydrogens last, ±0.4 kJ/mol)

CSc1nc(C[C@@H](C)c2cnoc2)ncc1S(=O)(=O)c1cnn[nH]1

conformer,shape,relative energy (kJ/mol)
1,C1-S2-C3-N4 11°; N4-C5-C6-C7 -85°; C5-C6-C7-C8 -62°; C6-C7-C9-C10 65°; C15-C16-S17-O18 145°,0.00
2,C1-S2-C3-N4 -8°; N4-C5-C6-C7 -84°; C5-C6-C7-C8 -63°; C6-C7-C9-C10 62°; C15-C16-S17-O18 -11°,1.28
3,C1-S2-C3-N4 8°; N4-C5-C6-C7 -62°; C5-C6-C7-C8 172°; C6-C7-C9-C10 170°; C15-C16-S17-O18 7°,5.99
4,C1-S2-C3-N4 10°; N4-C5-C6-C7 -115°; C5-C6-C7-C8 62°; C6-C7-C9-C10 64°; C15-C16-S17-O18 11°,6.48
5,C1-S2-C3-N4 8°; N4-C5-C6-C7 68°; C5-C6-C7-C8 61°; C6-C7-C9-C10 -63°; C15-C16-S17-O18 8°,9.97

CSc1nc(CSc2cccc3c2CCC3)cnc1Cl

conformer,shape,relative energy (kJ/mol)
1,C1-S2-C3-N4 1°; N4-C5-C6-S7 91°; C5-C6-S7-C8 -63°; C6-S7-C8-C9 -84°,0.00
2,C1-S2-C3-N4 1°; N4-C5-C6-S7 83°; C5-C6-S7-C8 65°; C6-S7-C8-C9 81°,3.84
3,C1-S2-C3-N4 -1°; N4-C5-C6-S7 84°; C5-C6-S7-C8 62°; C6-S7-C8-C9 81°,5.32
4,C1-S2-C3-N4 -2°; N4-C5-C6-S7 97°; C5-C6-S7-C8 -53°; C6-S7-C8-C9 103°,5.36

CSc1nc(F)cc(CNc2ncnc(N)c2NOC(C)(C)F)n1

conformer,shape,relative energy (kJ/mol)
1,C1-S2-C3-N4 -1°; C7-C8-C9-N10 -6°; C8-C9-N10-C11 80°; C9-N10-C11-N12 2°; N14-C15-N16-H33 150°; hydrogen bond N16-H···O19 2.29 Å,0.00
2,C1-S2-C3-N4 0°; C7-C8-C9-N10 1°; C8-C9-N10-C11 78°; C9-N10-C11-N12 14°; N14-C15-N16-H33 137°,7.00
3,C1-S2-C3-N4 -180°; C7-C8-C9-N10 -6°; C8-C9-N10-C11 85°; C9-N10-C11-N12 -7°; N14-C15-N16-H33 -12°; hydrogen bond N16-H···O19 2.10 Å,12.07
4,C1-S2-C3-N4 0°; C7-C8-C9-N10 8°; C8-C9-N10-C11 113°; C9-N10-C11-N12 149°; N14-C15-N16-H33 148°; hydrogen bond N16-H···O19 2.05 Å,14.54
5,C1-S2-C3-N4 -1°; C7-C8-C9-N10 -124°; C8-C9-N10-C11 79°; C9-N10-C11-N12 -144°; N14-C15-N16-H33 147°; hydrogen bond N16-H···O19 2.15 Å,21.23

CSc1nc(F)nc(NC(=O)N[C@@H]2CSc3cnsc32)n1

conformer,shape,relative energy (kJ/mol)
1,C1-S2-C3-N4 179°; N7-C8-N9-C10 179°; C8-N9-C10-O11 178°; N9-C10-N12-C13 177°; C10-N12-C13-C14 -80°; hydrogen bond N12-H···N21 1.90 Å,0.00
2,C1-S2-C3-N4 -180°; N7-C8-N9-C10 179°; C8-N9-C10-O11 -171°; N9-C10-N12-C13 -172°; C10-N12-C13-C14 -155°; hydrogen bond N12-H···N21 1.98 Å,8.25
3,C1-S2-C3-N4 0°; N7-C8-N9-C10 1°; C8-N9-C10-O11 180°; N9-C10-N12-C13 179°; C10-N12-C13-C14 65°; hydrogen bond N12-H···N7 1.94 Å,19.28
4,C1-S2-C3-N4 -180°; N7-C8-N9-C10 3°; C8-N9-C10-O11 176°; N9-C10-N12-C13 176°; C10-N12-C13-C14 65°; hydrogen bond N12-H···N7 1.93 Å,19.58
5,C1-S2-C3-N4 179°; N7-C8-N9-C10 -170°; C8-N9-C10-O11 11°; N9-C10-N12-C13 176°; C10-N12-C13-C14 -73°,41.07

CSc1nc(F)ncc1P(C)C

conformer,shape,relative energy (kJ/mol)
1,C1-S2-C3-N4 -1°; C8-C9-P10-C11 101°,0.00
2,C1-S2-C3-N4 0°; C8-C9-P10-C11 52°,3.14
3,C1-S2-C3-N4 0°; C8-C9-P10-C11 44°,3.24
4,C1-S2-C3-N4 0°; C8-C9-P10-C11 -126°,5.55

CSc1nc(/N=C\c2ccc(O)cc2)no1

conformer,shape,relative energy (kJ/mol)
1,C1-S2-C3-N4 -1°; N4-C5-N6-C7 71°; N6-C7-C8-C9 24°; C10-C11-O12-H23 1°,0.00
2,C1-S2-C3-N4 -2°; N4-C5-N6-C7 70°; N6-C7-C8-C9 22°; C10-C11-O12-H23 180°,0.50
3,C1-S2-C3-N4 -3°; N4-C5-N6-C7 -110°; N6-C7-C8-C9 -159°; C10-C11-O12-H23 180°,0.69
4,C1-S2-C3-N4 -2°; N4-C5-N6-C7 -111°; N6-C7-C8-C9 23°; C10-C11-O12-H23 -180°,0.99
5,C1-S2-C3-N4 180°; N4-C5-N6-C7 99°; N6-C7-C8-C9 168°; C10-C11-O12-H23 -180°,5.06